**Calculated deprotonation enthalpy by substituent (gas phase, 298.15 K, ±0.5 kcal/mol)**

substituent,molecule,product,deprotonation enthalpy (kcal/mol)
nitro,NC(=O)CSC[N+](=O)[O-],NC(=O)[CH-]SC[N+](=O)[O-],348.0
carbamoyl,NC(=O)CSCC(N)=O,NC(=O)[CH-]SCC(N)=O,348.5
methylsulfonyl,CS(=O)(=O)CSCC(N)=O,CS(=O)(=O)CS[CH-]C(N)=O,349.0
acetamido,CC(=O)NCSCC(N)=O,CC(=O)NCS[CH-]C(N)=O,349.1
bromo,NC(=O)CSCBr,NC(=O)[CH-]SCBr,352.4
chloro,NC(=O)CSCCl,NC(=O)[CH-]SCCl,354.1
hydroxy,NC(=O)CSCO,NC(=O)[CH-]SCO,354.1
formyl,NC(=O)CSCC=O,NC(=O)[CH-]SCC=O,354.4
acetoxy,CC(=O)OCSCC(N)=O,CC(=O)OCS[CH-]C(N)=O,356.1
methoxycarbonyl,COC(=O)CSCC(N)=O,COC(=O)CS[CH-]C(N)=O,356.5
ethynyl,C#CCSCC(N)=O,C#CCS[CH-]C(N)=O,357.2
aminomethyl,NCCSCC(N)=O,NCCS[CH-]C(N)=O,359.6
benzyl,NC(=O)CSCCc1ccccc1,NC(=O)[CH-]SCCc1ccccc1,359.7
amino,NCSCC(N)=O,NCS[CH-]C(N)=O,359.8
methoxy,COCSCC(N)=O,COCS[CH-]C(N)=O,360.5
isopropyl,CC(C)CSCC(N)=O,CC(C)CS[CH-]C(N)=O,361.2
tert-butyl,CC(C)(C)CSCC(N)=O,CC(C)(C)CS[CH-]C(N)=O,361.3
methyl,CCSCC(N)=O,CCS[CH-]C(N)=O,361.5
ethyl,CCCSCC(N)=O,CCCS[CH-]C(N)=O,361.7
dimethylamino,CN(C)CSCC(N)=O,CN(C)CS[CH-]C(N)=O,363.7